Tautomeric equilibria (computed, isolated molecules, 298.15 K, ±0.3 kcal/mol)

tautomer A: tautomer B | ΔH (A to B) (kcal/mol) | ΔG (A to B) (kcal/mol) | B at equilibrium (%)
Cc1cc(C(=N)O)n[nH]1: Cc1cc(C(N)=O)[nH]n1 | -12.1 | -13.0 | >99
CC1=CC(C(N)=O)N=N1: Cc1cc(C(N)=O)[nH]n1 | -27.4 | -28.4 | >99
Cc1cc(C(N)=O)n[nH]1: Cc1cc(C(N)=O)[nH]n1 | 0.9 | 0.6 | 27
CC1=NNC(=O)C1: Cc1cc(O)[nH]n1 | 3.9 | 3.8 | <1
CC1=NN=C(O)C1: Cc1cc(O)[nH]n1 | -10.2 | -10.7 | >99
Cc1cc(O)n[nH]1: Cc1cc(O)[nH]n1 | 3.5 | 3.5 | <1
Cc1cc(=O)[nH][nH]1: Cc1cc(O)[nH]n1 | -2.1 | -2.6 | 99